# Enthalpies of isomers, computed (gas phase, 298.15 K)

## C16H28N2S (±1.2 kJ/mol)

isomer,relative enthalpy (kJ/mol)
C1C[C@@H](N[C@@H]2CS[C@@H]3CCN[C@H]23)C[C@H]2CCC[C@H]2C1,0
C1C[C@@H](N[C@@H]2CS[C@@H]3CCN[C@H]23)C[C@@H]2CCC[C@@H]2C1,5
C1C[C@@H](N[C@H]2CS[C@@H]3CCN[C@@H]23)C[C@@H]2CCC[C@@H]2C1,37
C1C[C@@H](N[C@@H]2CS[C@@H]3CCN[C@@H]23)C[C@@H]2CCC[C@H]2C1,39

## C10H11BrS (±2 kJ/mol)

isomer,relative enthalpy (kJ/mol)
CSc1cccc(/C=C/CBr)c1,0
CSC/C=C/c1cccc(Br)c1,5
CSc1cc(Br)cc(C2CC2)c1,38
C#CC[C@@H](Br)CCc1cccs1,126
C#CCCC[C@@H](Br)c1cccs1,131

## C10H16O (±0.9 kJ/mol)

isomer,relative enthalpy (kJ/mol)
C=C[C@@H]1CCC(=O)[C@H](CC)C1,0
C=C[C@@H]1CCC(=O)[C@@H](CC)C1,5

## C15H26N2 (±1.1 kJ/mol)

isomer,relative enthalpy (kJ/mol)
CN(C1C[C@@H]2CCC[C@H]2C1)[C@H]1C[C@H]2CCN[C@H]21,0
CN(C1C[C@@H]2CCC[C@H]2C1)[C@@H]1C[C@@H]2CCN[C@@H]21,0
CN(C1C[C@@H]2CCC[C@H]2C1)[C@@H]1C[C@H]2CCN[C@H]21,1
CN(C1C[C@@H]2CCC[C@H]2C1)[C@H]1C[C@H]2CCN[C@@H]21,97